Calculated positions (Å), relaxed positions (Å), forces (eV/Å, ±0.009) and work on the way back, half of force times distance (eV), a distorted molecule. Atoms in the order of the SMILES, hydrogens last

# CP(C)CSSCc1ccc(C(F)(F)F)cc1

Positions:
C1 -1.73 -0.16 2.08
P2 -0.47 -1.28 2.38
C3 -0.03 -0.96 4.15
C4 0.92 -0.60 1.50
S5 1.32 1.16 1.85
S6 2.89 1.63 0.60
C7 2.01 2.20 -0.66
C8 1.12 1.15 -1.33
C9 1.52 0.24 -2.11
C10 0.67 -0.78 -2.60
C11 -0.80 -0.69 -2.43
C12 -1.63 -1.62 -2.94
F13 -2.86 -1.51 -2.56
F14 -1.76 -1.55 -4.38
F15 -1.05 -2.79 -2.83
C16 -1.21 0.43 -1.77
C17 -0.39 1.35 -1.16
H18 -2.14 -0.19 0.98
H19 -1.61 0.86 2.35
H20 -2.72 -0.44 2.67
H21 0.10 0.25 4.32
H22 0.99 -1.55 4.39
H23 -0.81 -1.26 4.79
H24 0.57 -0.65 0.47
H25 1.77 -1.15 1.72
H26 2.74 2.70 -1.59
H27 1.47 3.35 -0.41
H28 2.58 0.17 -2.24
H29 0.89 -1.58 -3.16
H30 -2.29 0.65 -1.51
H31 -0.78 2.26 -0.63

Relaxed positions:
C1 -1.79 -0.15 2.13
P2 -0.43 -1.35 2.42
C3 0.02 -0.92 4.15
C4 0.95 -0.57 1.48
S5 1.29 1.16 1.91
S6 2.82 1.67 0.68
C7 1.97 2.33 -0.79
C8 1.04 1.34 -1.41
C9 1.53 0.27 -2.16
C10 0.67 -0.69 -2.67
C11 -0.70 -0.59 -2.42
C12 -1.62 -1.63 -3.00
F13 -2.82 -1.61 -2.42
F14 -1.81 -1.45 -4.31
F15 -1.12 -2.86 -2.85
C16 -1.20 0.48 -1.70
C17 -0.33 1.44 -1.19
H18 -2.07 -0.18 1.07
H19 -1.52 0.87 2.40
H20 -2.66 -0.46 2.71
H21 0.14 0.15 4.31
H22 0.94 -1.43 4.42
H23 -0.77 -1.29 4.81
H24 0.70 -0.64 0.42
H25 1.85 -1.16 1.66
H26 2.79 2.59 -1.47
H27 1.45 3.24 -0.51
H28 2.60 0.18 -2.32
H29 1.06 -1.53 -3.23
H30 -2.26 0.55 -1.52
H31 -0.72 2.26 -0.61

Forces:
C1 -5.56 1.06 -1.18
P2 1.18 -2.68 1.41
C3 2.91 2.44 -0.30
C4 -0.96 1.97 -0.83
S5 0.14 -0.06 0.38
S6 2.01 -1.50 3.35
C7 -1.59 5.65 -5.94
C8 -6.56 7.33 4.38
C9 1.94 -5.92 -3.50
C10 -4.41 2.74 1.62
C11 7.83 4.75 1.83
C12 -1.58 -2.81 -5.79
F13 -1.50 -0.89 1.21
F14 0.26 0.56 1.30
F15 -0.75 -2.06 0.92
C16 -3.01 2.26 2.25
C17 3.62 0.14 -0.29
H18 1.05 -0.06 1.77
H19 0.54 0.83 0.08
H20 2.06 0.10 -0.97
H21 0.04 -3.04 -0.30
H22 -2.32 1.48 -0.40
H23 -0.79 -0.62 0.78
H24 0.56 -0.19 -0.16
H25 1.47 -1.17 0.00
H26 -1.40 -1.76 2.63
H27 0.85 -3.60 -0.52
H28 0.61 -0.39 -0.46
H29 1.87 -2.59 -1.87
H30 0.99 -0.69 -0.86
H31 0.49 -1.25 -0.50

Work:
C1 0.14
P2 0.15
C3 0.12
C4 0.02
S5 0.01
S6 0.03
C7 0.79
C8 0.78
C9 0.01
C10 0.07
C11 0.64
C12 0.18
F13 0.10
F14 0.07
F15 0.09
C16 0.12
C17 0.12
H18 0.12
H19 0.03
H20 0.04
H21 0.15
H22 0.14
H23 0.00
H24 0.04
H25 0.06
H26 0.22
H27 0.22
H28 0.02
H29 0.16
H30 0.05
H31 0.01

Sum of the work: 4.70 eV. Energy above the relaxed shape: 4.82 eV